## Tautomeric equilibria (calculated, gas phase, 298.15 K, machine-learned potential, ±1.7 kJ/mol)

tautomer A,tautomer B,ΔH (A to B) (kJ/mol),ΔG (A to B) (kJ/mol)
C=C(C)CC(=O)OCC,C=C(C)C=C(O)OCC,90.8,91.8
C=CCC(=O)OCC,C=CC=C(O)OCC,81.6,83.2
C=CCC(=O)OCC=O,C=CC=C(O)OC=CO,120.0,119.8
C=CCC(=O)OCC=O,C=CC=C(O)OCC=O,86.4,90.0
C=CCC(=O)OCC=O,C=CCC(=O)OC=CO,28.6,27.6
C=CCC(=O)OCCN,C=CC=C(O)OCCN,74.7,80.8
C=CCC(=O)OCCO,C=CC=C(O)OCCO,83.4,82.1
C=CCC(=O)OCCl,C=CC=C(O)OCCl,81.9,83.5
C=CCC(=O)OCN,C=CC=C(O)OCN,97.5,100.0
C=CCC(=O)OCO,C=CC=C(O)OCO,92.7,94.0